Bonds broken and formed, calculated (isolated molecules, 298.15 K, bond dissociation enthalpies in kJ/mol, ±1.8 kJ/mol):

CC#CO + bromine (BrBr) → OC#CBr + bromomethane (CBr): ΔH 25.6 kJ/mol
  broken: C-C in CC#CO 495.9, Br-Br in bromine (BrBr) 192.5
  formed: C-Br in OC#CBr 369.3, C-Br in bromomethane (CBr) 293.5